**Calculated reaction thermochemistry (gas phase, 298.15 K, machine-learned potential, ±0.9 kcal/mol)**

| reaction | heat of reaction (kcal/mol) |
| --- | --- |
| O=C(CC(CCO)C(=O)c1cnoc1)Nc1nnco1 + O[N+](=O)[O-] (nitric acid) ⇌ O=C(CC(CCO)C(=O)c1cnoc1)Nc1nnc([N+](=O)[O-])o1 + O (water) | -16.2 |
| CC(=O)C(NC(=O)c1ccccc1)C(C)(C)C + O (water) ⇌ CC(C)(C)C(NC(=O)c1ccccc1)C(C)(O)O | -2.7 |
| C=Cc1cccc(C(=O)CCC)c1 + [H][H] (hydrogen) ⇌ C=Cc1cccc(C(O)CCC)c1 | -12.5 |
| COC(=O)c1ccc(S(C)(=O)=O)cn1 + O (water) ⇌ CO (methanol) + CS(=O)(=O)c1ccc(C(=O)O)nc1 | 2.5 |